# Computed enthalpies of homolysis (isolated molecules, 298.15 K, machine-learned potential, ±2 kJ/mol)

## ONC1(F)CNCO1

bond	radicals formed	enthalpy of homolysis (kJ/mol)
N-O	[OH] + [NH]C1(F)CNCO1	270.8
C-N	[NH]O + F[C]1CNCO1	327.5
C-F	ON[C]1CNCO1 + [F]	490.7
O-H	[O]NC1(F)CNCO1 + [H]	324.0
N-H	O[N]C1(F)CNCO1 + [H]	358.4
C-H	ONC1(F)[CH]NCO1 + [H]	403.5
N-H	ONC1(F)C[N]CO1 + [H]	396.4
C-H	ONC1(F)CN[CH]O1 + [H]	403.6

## CCOc1c(C(=O)O)cc([Si](C)(C)C)cc1C(=O)OC

bond	radicals formed	enthalpy of homolysis (kJ/mol)
C-C	[CH3] + [CH2]Oc1c(C(=O)O)cc([Si](C)(C)C)cc1C(=O)OC	383.3
C-O	[CH2]C + COC(=O)c1cc([Si](C)(C)C)cc(C(=O)O)c1[O]	268.4
C-O	CC[O] + COC(=O)c1[c]c(C(=O)O)cc([Si](C)(C)C)c1	406.2
C-C	CCOc1[c]cc([Si](C)(C)C)cc1C(=O)OC + O=[C]O	431.9
C-O	CCOc1c([C]=O)cc([Si](C)(C)C)cc1C(=O)OC + [OH]	453.2
C-Si	CCOc1c(C(=O)O)c[c]cc1C(=O)OC + C[Si](C)C	439.9
C-Si	CCOc1c(C(=O)O)cc([Si](C)C)cc1C(=O)OC + [CH3]	384.0
C-C	CCOc1[c]cc([Si](C)(C)C)cc1C(=O)O + CO[C]=O	426.0
C-O	CCOc1c([C]=O)cc([Si](C)(C)C)cc1C(=O)O + C[O]	411.4
C-O	CCOc1c(C([O])=O)cc([Si](C)(C)C)cc1C(=O)O + [CH3]	360.1
C-H	[CH2]COc1c(C(=O)O)cc([Si](C)(C)C)cc1C(=O)OC + [H]	431.3
C-H	C[CH]Oc1c(C(=O)O)cc([Si](C)(C)C)cc1C(=O)OC + [H]	405.7
O-H	CCOc1c(C([O])=O)cc([Si](C)(C)C)cc1C(=O)OC + [H]	456.6
C-H	CCOc1c(C(=O)O)[c]c([Si](C)(C)C)cc1C(=O)OC + [H]	473.3
C-H	[CH2][Si](C)(C)c1cc(C(=O)O)c(OCC)c(C(=O)OC)c1 + [H]	424.9
C-H	CCOc1c(C(=O)OC)[c]c([Si](C)(C)C)cc1C(=O)O + [H]	466.8
C-H	[CH2]OC(=O)c1cc([Si](C)(C)C)cc(C(=O)O)c1OCC + [H]	415.6

## C=CCc1cc(C(C)C)n[nH]1

bond	radicals formed	enthalpy of homolysis (kJ/mol)
C-C	[CH]=C + [CH2]c1cc(C(C)C)n[nH]1	370.6
C-C	[CH2]C=C + CC(C)c1c[c][nH]n1	401.2
C-C	C=CCc1c[c]n[nH]1 + C[CH]C	446.3
C-C	C=CCc1cc([CH]C)n[nH]1 + [CH3]	327.9
C-H	[CH]=CCc1cc(C(C)C)n[nH]1 + [H]	466.0
C-H	C=[C]Cc1cc(C(C)C)n[nH]1 + [H]	455.1
C-H	C=C[CH]c1cc(C(C)C)n[nH]1 + [H]	327.2
C-H	C=CCc1[c]c(C(C)C)n[nH]1 + [H]	501.7
C-H	C=CCc1cc([C](C)C)n[nH]1 + [H]	364.5
C-H	[CH2]C(C)c1cc(CC=C)[nH]n1 + [H]	425.9
N-H	C=CCC1=CC(C(C)C)=N[N]1 + [H]	435.0

## C#CCC(CC#C)(OC)OC

bond	radicals formed	enthalpy of homolysis (kJ/mol)
C-C	[C]#C + C#CCC([CH2])(OC)OC	532.0
C-C	C#C[CH2] + C#CC[C](OC)OC	328.8
C-O	C#CC[C](CC#C)OC + C[O]	381.5
C-O	C#CCC([O])(CC#C)OC + [CH3]	357.2
C-H	[C]#CCC(CC#C)(OC)OC + [H]	558.3
C-H	C#C[CH]C(CC#C)(OC)OC + [H]	381.1
C-H	C#CCC(CC#C)(O[CH2])OC + [H]	406.6

## NCCOCOCOc1ccccc1

bond	radicals formed	enthalpy of homolysis (kJ/mol)
C-N	[NH2] + [CH2]COCOCOc1ccccc1	354.6
C-C	[CH2]N + [CH2]OCOCOc1ccccc1	330.1
C-O	[CH2]CN + [O]COCOc1ccccc1	350.6
C-O	NCC[O] + [CH2]OCOc1ccccc1	365.6
C-O	[CH2]OCCN + [O]COc1ccccc1	361.1
C-O	NCCOC[O] + [CH2]Oc1ccccc1	358.9
C-O	[CH2]OCOCCN + [O]c1ccccc1	285.9
C-O	NCCOCOC[O] + [c]1ccccc1	414.4
N-H	[NH]CCOCOCOc1ccccc1 + [H]	419.7
C-H	N[CH]COCOCOc1ccccc1 + [H]	373.1
C-H	NC[CH]OCOCOc1ccccc1 + [H]	402.2
C-H	NCCO[CH]OCOc1ccccc1 + [H]	401.5
C-H	NCCOCO[CH]Oc1ccccc1 + [H]	401.8
C-H	NCCOCOCOc1[c]cccc1 + [H]	471.9
C-H	NCCOCOCOc1c[c]ccc1 + [H]	470.1
C-H	NCCOCOCOc1cc[c]cc1 + [H]	469.7